# Geometry and vibrations of CC#CC[C@H](C=O)C(F)F, C7H8F2O, computed (gas phase, Å, at the energy minimum)

18
C7H8F2O
C 2.6751 -0.4888 2.3013
C 1.7900 0.0061 1.2503
C 1.0787 0.4338 0.3748
C 0.1969 0.9152 -0.6879
C -0.8496 -0.1274 -1.0774
C -1.6659 0.3176 -2.2760
O -1.3543 1.2515 -2.9716
C -1.7651 -0.4679 0.0767
F -2.5692 0.5945 0.3550
F -2.5807 -1.5019 -0.2672
H 2.8251 0.2707 3.0662
H 3.6468 -0.7542 1.8897
H 2.2552 -1.3724 2.7778
H -0.3083 1.8297 -0.3755
H 0.7755 1.1711 -1.5735
H -0.3542 -1.0630 -1.3556
H -2.5657 -0.2782 -2.4923
H -1.2305 -0.7363 0.9850

Harmonic vibrations (cm^-1): 10, 44, 66, 75, 104, 191, 199, 225, 239, 288, 375, 398, 517, 541, 619, 667, 785, 829, 882, 989, 1057, 1059, 1082, 1102, 1118, 1168, 1177, 1229, 1276, 1339, 1377, 1407, 1421, 1424, 1427, 1485, 1493, 1493, 1780, 2319, 2980, 3043, 3050, 3068, 3114, 3123, 3125, 3126
Zero-point energy: 358.3 kJ/mol
Entropy at 298.15 K (vibrations below 60 cm^-1 counted as 60): 446.3 J/(mol K)
Rotational constants (GHz): 1.849, 0.737, 0.596